## Conformers, calculated (isolated molecules, atoms numbered as in the SMILES, hydrogens last, ±0.4 kJ/mol)

### ON[C@@H]1CO[C@@]2(NC[C@@H](O)C[C@H]3CSC[C@@H]3S)CCCC[C@H]2C1

conformer,shape,relative energy (kJ/mol)
1,H24-O1-N2-C3 125°; O1-N2-C3-C4 -179°; O5-C6-N7-C8 54°; C6-N7-C8-C9 -163°; N7-C8-C9-O10 60°; N2 on C3 equatorial; N7 on C6 axial; C18 on C6 equatorial; C21 on C22 axial; O5 on C6 axial; N7 on C6 equatorial; C23 on C22 equatorial,0.0
2,H24-O1-N2-C3 -126°; O1-N2-C3-C4 -57°; O5-C6-N7-C8 84°; C6-N7-C8-C9 -111°; N7-C8-C9-O10 -50°; N2 on C3 equatorial; N7 on C6 axial; C18 on C6 equatorial; C21 on C22 axial; O5 on C6 axial; N7 on C6 equatorial; C23 on C22 equatorial; hydrogen bond O10-H···N7 2.24 Å,0.3
3,H24-O1-N2-C3 54°; O1-N2-C3-C4 -172°; O5-C6-N7-C8 51°; C6-N7-C8-C9 104°; N7-C8-C9-O10 46°; N2 on C3 equatorial; N7 on C6 axial; C18 on C6 equatorial; C21 on C22 axial; O5 on C6 axial; N7 on C6 equatorial; C23 on C22 equatorial; hydrogen bond O10-H···N7 2.13 Å,5.8
4,H24-O1-N2-C3 121°; O1-N2-C3-C4 54°; O5-C6-N7-C8 180°; C6-N7-C8-C9 104°; N7-C8-C9-O10 47°; N2 on C3 equatorial; N7 on C6 axial; C18 on C6 equatorial; C21 on C22 axial; O5 on C6 axial; N7 on C6 equatorial; C23 on C22 equatorial; hydrogen bond O10-H···N7 2.18 Å,9.7
5,H24-O1-N2-C3 57°; O1-N2-C3-C4 67°; O5-C6-N7-C8 -178°; C6-N7-C8-C9 101°; N7-C8-C9-O10 44°; N2 on C3 equatorial; N7 on C6 axial; C18 on C6 equatorial; C21 on C22 axial; O5 on C6 axial; N7 on C6 equatorial; C23 on C22 equatorial; hydrogen bond O10-H···N7 2.08 Å,11.0

### ON[C@@H]1CO[C@@]2(NC[C@H](O)C[C@@H]3CSC[C@H]3S)CCCC[C@@H]2C1

conformer,shape,relative energy (kJ/mol)
1,H24-O1-N2-C3 126°; O1-N2-C3-C4 56°; O5-C6-N7-C8 52°; C6-N7-C8-C9 171°; N7-C8-C9-O10 -53°; N2 on C3 equatorial; N7 on C6 axial; C18 on C6 equatorial; C21 on C22 equatorial; O5 on C6 equatorial; N7 on C6 axial; C23 on C22 equatorial; hydrogen bond O10-H···N7 2.14 Å,0.0
2,H24-O1-N2-C3 -125°; O1-N2-C3-C4 -55°; O5-C6-N7-C8 52°; C6-N7-C8-C9 179°; N7-C8-C9-O10 -54°; N2 on C3 equatorial; N7 on C6 axial; C18 on C6 equatorial; C21 on C22 equatorial; O5 on C6 equatorial; N7 on C6 axial; C23 on C22 equatorial; hydrogen bond O10-H···N7 2.17 Å,3.2
3,H24-O1-N2-C3 -123°; O1-N2-C3-C4 73°; O5-C6-N7-C8 50°; C6-N7-C8-C9 173°; N7-C8-C9-O10 -174°; N2 on C3 equatorial; N7 on C6 axial; C18 on C6 equatorial; C21 on C22 equatorial; O5 on C6 equatorial; N7 on C6 axial; C23 on C22 equatorial,10.5
4,H24-O1-N2-C3 125°; O1-N2-C3-C4 178°; O5-C6-N7-C8 61°; C6-N7-C8-C9 -80°; N7-C8-C9-O10 -56°; N2 on C3 equatorial; N7 on C6 axial; C18 on C6 equatorial; C21 on C22 equatorial; O5 on C6 equatorial; N7 on C6 axial; C23 on C22 equatorial,13.6
5,H24-O1-N2-C3 127°; O1-N2-C3-C4 56°; O5-C6-N7-C8 51°; C6-N7-C8-C9 -179°; N7-C8-C9-O10 -179°; N2 on C3 equatorial; N7 on C6 axial; C18 on C6 equatorial; C21 on C22 equatorial; O5 on C6 equatorial; N7 on C6 axial; C23 on C22 equatorial,15.2

### ON[C@@H]1CO[C@@]2(NC[C@H](O)C[C@H]3CSC[C@H]3S)CCCC[C@H]2C1

conformer,shape,relative energy (kJ/mol)
1,H24-O1-N2-C3 -124°; O1-N2-C3-C4 -55°; O5-C6-N7-C8 -81°; C6-N7-C8-C9 -92°; N7-C8-C9-O10 -43°; hydrogen bond O10-H···N7 2.09 Å,0.0
2,H24-O1-N2-C3 122°; O1-N2-C3-C4 170°; O5-C6-N7-C8 60°; C6-N7-C8-C9 -155°; N7-C8-C9-O10 -54°; hydrogen bond N2-H···N7 2.17 Å,0.6
3,H24-O1-N2-C3 126°; O1-N2-C3-C4 -67°; O5-C6-N7-C8 76°; C6-N7-C8-C9 -82°; N7-C8-C9-O10 -53°; hydrogen bond O10-H···N7 2.20 Å,2.5
4,H24-O1-N2-C3 -128°; O1-N2-C3-C4 76°; O5-C6-N7-C8 58°; C6-N7-C8-C9 -76°; N7-C8-C9-O10 -57°,3.2
5,H24-O1-N2-C3 -125°; O1-N2-C3-C4 -56°; O5-C6-N7-C8 59°; C6-N7-C8-C9 -165°; N7-C8-C9-O10 -174°,7.9